## Electron affinities of radicals (computed, gas phase, 298.15 K, ±2 kJ/mol)

radical                       anion                          electron affinity (kJ/mol)
[CH2]C(=O)OCC(=O)C=[N+]=[N-]  [CH2-]C(=O)OCC(=O)C=[N+]=[N-]  225.6
CC(=O)O[CH]C(=O)C=[N+]=[N-]   CC(=O)O[CH-]C(=O)C=[N+]=[N-]   207.7
CC(C)(C)[CH]C(=O)C=[N+]=[N-]  CC(C)(C)[CH-]C(=O)C=[N+]=[N-]  193.3
CC(C)[CH]C(=O)C=[N+]=[N-]     CC(C)[CH-]C(=O)C=[N+]=[N-]     181.7
CC[CH]C(=O)C=[N+]=[N-]        CC[CH-]C(=O)C=[N+]=[N-]        183.5
CN(C)[CH]C(=O)C=[N+]=[N-]     CN(C)[CH-]C(=O)C=[N+]=[N-]     136.0
COC(=O)[CH]C(=O)C=[N+]=[N-]   COC(=O)[CH-]C(=O)C=[N+]=[N-]   302.2
CO[CH]C(=O)C=[N+]=[N-]        CO[CH-]C(=O)C=[N+]=[N-]        160.5
N#C[CH]CC(=O)C=[N+]=[N-]      N#C[CH-]CC(=O)C=[N+]=[N-]      195.8
N#CC[CH]C(=O)C=[N+]=[N-]      N#CC[CH-]C(=O)C=[N+]=[N-]      243.6
[N-]=[N+]=CC(=O)[CH]C(F)(F)F  [N-]=[N+]=CC(=O)[CH-]C(F)(F)F  278.7
[N-]=[N+]=CC(=O)[CH]C1CCC1    [N-]=[N+]=CC(=O)[CH-]C1CCC1    190.4
[N-]=[N+]=CC(=O)[CH]C=O       [N-]=[N+]=CC(=O)[CH-]C=O       298.3